Computed positions (Å), relaxed molecules. Atoms in the order of the SMILES, hydrogens last

# N#Cc1ccc([C@@H]2C(=O)NC(=O)[C@H]2CN)cc1

| atom | x (Å) | y (Å) | z (Å) |
| --- | --- | --- | --- |
| N1 | -4.353 | 3.085 | -2.991 |
| C2 | -3.494 | 2.597 | -2.387 |
| C3 | -2.432 | 1.991 | -1.639 |
| C4 | -2.676 | 1.500 | -0.357 |
| C5 | -1.641 | 0.919 | 0.363 |
| C6 | -0.362 | 0.816 | -0.181 |
| C7 | 0.725 | 0.126 | 0.587 |
| C8 | 2.095 | 0.783 | 0.474 |
| O9 | 2.359 | 1.956 | 0.477 |
| N10 | 3.026 | -0.242 | 0.399 |
| C11 | 2.476 | -1.507 | 0.325 |
| O12 | 3.095 | -2.541 | 0.363 |
| C13 | 0.973 | -1.337 | 0.185 |
| C14 | 0.215 | -2.367 | 1.007 |
| N15 | 0.627 | -2.275 | 2.406 |
| C16 | -0.129 | 1.316 | -1.464 |
| C17 | -1.152 | 1.901 | -2.192 |
| H18 | -3.666 | 1.580 | 0.068 |
| H19 | -1.827 | 0.549 | 1.362 |
| H20 | 0.489 | 0.131 | 1.656 |
| H21 | 4.020 | -0.077 | 0.436 |
| H22 | 0.740 | -1.474 | -0.875 |
| H23 | 0.379 | -3.354 | 0.569 |
| H24 | -0.850 | -2.147 | 0.942 |
| H25 | 1.511 | -2.753 | 2.533 |
| H26 | -0.041 | -2.735 | 3.006 |
| H27 | 0.863 | 1.264 | -1.892 |
| H28 | -0.968 | 2.294 | -3.181 |

# C=C[C@@H](OC(C)=N)c1ccco1

| atom | x (Å) | y (Å) | z (Å) |
| --- | --- | --- | --- |
| C1 | -2.296 | 2.273 | 0.563 |
| C2 | -1.156 | 1.651 | 0.850 |
| C3 | -0.598 | 0.557 | -0.002 |
| O4 | 0.727 | 0.988 | -0.397 |
| C5 | 1.210 | 0.467 | -1.542 |
| C6 | 2.599 | 0.968 | -1.786 |
| N7 | 0.521 | -0.324 | -2.259 |
| C8 | -0.520 | -0.743 | 0.717 |
| C9 | -0.812 | -2.016 | 0.350 |
| C10 | -0.527 | -2.836 | 1.488 |
| C11 | -0.080 | -1.995 | 2.452 |
| O12 | -0.068 | -0.713 | 2.005 |
| H13 | -2.691 | 3.046 | 1.206 |
| H14 | -2.867 | 2.017 | -0.320 |
| H15 | -0.588 | 1.905 | 1.736 |
| H16 | -1.198 | 0.415 | -0.897 |
| H17 | 2.597 | 2.056 | -1.818 |
| H18 | 2.993 | 0.577 | -2.720 |
| H19 | 3.246 | 0.664 | -0.965 |
| H20 | 1.051 | -0.592 | -3.080 |
| H21 | -1.162 | -2.319 | -0.619 |
| H22 | -0.637 | -3.902 | 1.575 |
| H23 | 0.251 | -2.142 | 3.463 |